# Bond dissociation enthalpy by substituent (computed, isolated molecules, 298.15 K, from a machine-learned potential, ±0.5 kcal/mol)

substituent,molecule,product,bond dissociation enthalpy (kcal/mol)
methyl,CCC([SiH3])CC=O,[CH2]C + O=CC[CH][SiH3],82.8
cyclopropyl,O=CCC([SiH3])CC1CC1,O=CC[CH][SiH3] + [CH2]C1CC1,80.8
4-pyridyl,O=CCC([SiH3])Cc1ccncc1,O=CC[CH][SiH3] + [CH2]c1ccncc1,73.4
benzyl,O=CCC([SiH3])CCc1ccccc1,O=CC[CH][SiH3] + [CH2]Cc1ccccc1,84.4
cyano,N#CCC([SiH3])CC=O,[CH2]C#N + O=CC[CH][SiH3],78.1
4-nitrophenyl,O=CCC([SiH3])Cc1ccc([N+](=O)[O-])cc1,O=CC[CH][SiH3] + [CH2]c1ccc([N+](=O)[O-])cc1,71.8
H,CC([SiH3])CC=O,[CH3] + O=CC[CH][SiH3],84.3

substituent,molecule,product,bond dissociation enthalpy (kcal/mol)
carbamoyl,NC(=O)c1cccc(NCO)c1,NC(=O)c1cccc([N]CO)c1 + [H],90.8
hydroxy,OCNc1cccc(O)c1,OC[N]c1cccc(O)c1 + [H],89.9
chloro,OCNc1cccc(Cl)c1,OC[N]c1cccc(Cl)c1 + [H],90.5
acetoxy,CC(=O)Oc1cccc(NCO)c1,CC(=O)Oc1cccc([N]CO)c1 + [H],90.2
methoxy,COc1cccc(NCO)c1,COc1cccc([N]CO)c1 + [H],89.2
amino,Nc1cccc(NCO)c1,Nc1cccc([N]CO)c1 + [H],89.6
formyl,O=Cc1cccc(NCO)c1,O=Cc1cccc([N]CO)c1 + [H],91.1
acetyl,CC(=O)c1cccc(NCO)c1,CC(=O)c1cccc([N]CO)c1 + [H],90.6
hydroxymethyl,OCNc1cccc(CO)c1,OC[N]c1cccc(CO)c1 + [H],90.7
nitro,O=[N+]([O-])c1cccc(NCO)c1,O=[N+]([O-])c1cccc([N]CO)c1 + [H],91.6
methylsulfonyl,CS(=O)(=O)c1cccc(NCO)c1,CS(=O)(=O)c1cccc([N]CO)c1 + [H],91.5
bromo,OCNc1cccc(Br)c1,OC[N]c1cccc(Br)c1 + [H],90.4
trifluoromethyl,OCNc1cccc(C(F)(F)F)c1,OC[N]c1cccc(C(F)(F)F)c1 + [H],90.9
cyclopropyl,OCNc1cccc(C2CC2)c1,OC[N]c1cccc(C2CC2)c1 + [H],89.6
vinyl,C=Cc1cccc(NCO)c1,C=Cc1cccc([N]CO)c1 + [H],89.9
aminomethyl,NCc1cccc(NCO)c1,NCc1cccc([N]CO)c1 + [H],89.8
ethynyl,C#Cc1cccc(NCO)c1,C#Cc1cccc([N]CO)c1 + [H],90.2
tert-butyl,CC(C)(C)c1cccc(NCO)c1,CC(C)(C)c1cccc([N]CO)c1 + [H],89.7
mercapto,OCNc1cccc(S)c1,OC[N]c1cccc(S)c1 + [H],90.2
methyl,Cc1cccc(NCO)c1,Cc1cccc([N]CO)c1 + [H],89.4
cyano,N#Cc1cccc(NCO)c1,N#Cc1cccc([N]CO)c1 + [H],91.5
fluoro,OCNc1cccc(F)c1,OC[N]c1cccc(F)c1 + [H],90.4
benzyl,OCNc1cccc(Cc2ccccc2)c1,OC[N]c1cccc(Cc2ccccc2)c1 + [H],89.5
ethyl,CCc1cccc(NCO)c1,CCc1cccc([N]CO)c1 + [H],89.5
acetamido,CC(=O)Nc1cccc(NCO)c1,CC(=O)Nc1cccc([N]CO)c1 + [H],90.7
carboxy,O=C(O)c1cccc(NCO)c1,O=C(O)c1cccc([N]CO)c1 + [H],90.6
isopropyl,CC(C)c1cccc(NCO)c1,CC(C)c1cccc([N]CO)c1 + [H],89.5
H,OCNc1ccccc1,OC[N]c1ccccc1 + [H],89.7
dimethylamino,CN(C)c1cccc(NCO)c1,CN(C)c1cccc([N]CO)c1 + [H],89.4
phenyl,OCNc1cccc(-c2ccccc2)c1,OC[N]c1cccc(-c2ccccc2)c1 + [H],89.8
methoxycarbonyl,COC(=O)c1cccc(NCO)c1,COC(=O)c1cccc([N]CO)c1 + [H],90.6
methylthio,CSc1cccc(NCO)c1,CSc1cccc([N]CO)c1 + [H],91.4

substituent,molecule,product,bond dissociation enthalpy (kcal/mol)
mercapto,C#CCC(=O)Nc1cccc(S)c1,C#C[CH]C(=O)Nc1cccc(S)c1 + [H],86.4
tert-butyl,C#CCC(=O)Nc1cccc(C(C)(C)C)c1,C#C[CH]C(=O)Nc1cccc(C(C)(C)C)c1 + [H],86.5
dimethylamino,C#CCC(=O)Nc1cccc(N(C)C)c1,C#C[CH]C(=O)Nc1cccc(N(C)C)c1 + [H],86.3
ethynyl,C#CCC(=O)Nc1cccc(C#C)c1,C#C[CH]C(=O)Nc1cccc(C#C)c1 + [H],86.4
cyano,C#CCC(=O)Nc1cccc(C#N)c1,C#C[CH]C(=O)Nc1cccc(C#N)c1 + [H],86.4
methylsulfonyl,C#CCC(=O)Nc1cccc(S(C)(=O)=O)c1,C#C[CH]C(=O)Nc1cccc(S(C)(=O)=O)c1 + [H],86.3
H,C#CCC(=O)Nc1ccccc1,C#C[CH]C(=O)Nc1ccccc1 + [H],86.4
chloro,C#CCC(=O)Nc1cccc(Cl)c1,C#C[CH]C(=O)Nc1cccc(Cl)c1 + [H],86.4
cyclopropyl,C#CCC(=O)Nc1cccc(C2CC2)c1,C#C[CH]C(=O)Nc1cccc(C2CC2)c1 + [H],86.3
methylthio,C#CCC(=O)Nc1cccc(SC)c1,C#C[CH]C(=O)Nc1cccc(SC)c1 + [H],86.3
trifluoromethyl,C#CCC(=O)Nc1cccc(C(F)(F)F)c1,C#C[CH]C(=O)Nc1cccc(C(F)(F)F)c1 + [H],86.4
carbamoyl,C#CCC(=O)Nc1cccc(C(N)=O)c1,C#C[CH]C(=O)Nc1cccc(C(N)=O)c1 + [H],86.4
amino,C#CCC(=O)Nc1cccc(N)c1,C#C[CH]C(=O)Nc1cccc(N)c1 + [H],86.4
methyl,C#CCC(=O)Nc1cccc(C)c1,C#C[CH]C(=O)Nc1cccc(C)c1 + [H],86.4
nitro,C#CCC(=O)Nc1cccc([N+](=O)[O-])c1,C#C[CH]C(=O)Nc1cccc([N+](=O)[O-])c1 + [H],86.4
acetamido,C#CCC(=O)Nc1cccc(NC(C)=O)c1,C#C[CH]C(=O)Nc1cccc(NC(C)=O)c1 + [H],86.3
formyl,C#CCC(=O)Nc1cccc(C=O)c1,C#C[CH]C(=O)Nc1cccc(C=O)c1 + [H],86.3
acetoxy,C#CCC(=O)Nc1cccc(OC(C)=O)c1,C#C[CH]C(=O)Nc1cccc(OC(C)=O)c1 + [H],86.4
acetyl,C#CCC(=O)Nc1cccc(C(C)=O)c1,C#C[CH]C(=O)Nc1cccc(C(C)=O)c1 + [H],86.3
methoxycarbonyl,C#CCC(=O)Nc1cccc(C(=O)OC)c1,C#C[CH]C(=O)Nc1cccc(C(=O)OC)c1 + [H],86.3
hydroxymethyl,C#CCC(=O)Nc1cccc(CO)c1,C#C[CH]C(=O)Nc1cccc(CO)c1 + [H],86.4
fluoro,C#CCC(=O)Nc1cccc(F)c1,C#C[CH]C(=O)Nc1cccc(F)c1 + [H],86.4
vinyl,C#CCC(=O)Nc1cccc(C=C)c1,C#C[CH]C(=O)Nc1cccc(C=C)c1 + [H],86.4
bromo,C#CCC(=O)Nc1cccc(Br)c1,C#C[CH]C(=O)Nc1cccc(Br)c1 + [H],86.4
isopropyl,C#CCC(=O)Nc1cccc(C(C)C)c1,C#C[CH]C(=O)Nc1cccc(C(C)C)c1 + [H],86.3
phenyl,C#CCC(=O)Nc1cccc(-c2ccccc2)c1,C#C[CH]C(=O)Nc1cccc(-c2ccccc2)c1 + [H],86.4
carboxy,C#CCC(=O)Nc1cccc(C(=O)O)c1,C#C[CH]C(=O)Nc1cccc(C(=O)O)c1 + [H],86.3
hydroxy,C#CCC(=O)Nc1cccc(O)c1,C#C[CH]C(=O)Nc1cccc(O)c1 + [H],87.2
methoxy,C#CCC(=O)Nc1cccc(OC)c1,C#C[CH]C(=O)Nc1cccc(OC)c1 + [H],86.3
ethyl,C#CCC(=O)Nc1cccc(CC)c1,C#C[CH]C(=O)Nc1cccc(CC)c1 + [H],86.4
aminomethyl,C#CCC(=O)Nc1cccc(CN)c1,C#C[CH]C(=O)Nc1cccc(CN)c1 + [H],86.4